Calculated isomers (gas phase, 298.15 K):

C8H9N3O2S2 (±0.011 eV)

isomer: enthalpy above the lowest of these (eV)
O=C(Nc1ccns1)[C@@H]1O[C@H]2CN[C@H]2S1: 0.000
O=C(Nc1ccns1)[C@@H]1O[C@@H]2CN[C@H]2S1: 1.309
O=C(Nc1ccns1)[C@@H]1O[C@@H]2CN[C@@H]2S1: 0.007
O=C(Nc1ccns1)[C@@H]1O[C@H]2CN[C@@H]2S1: 1.332

C6H9ClO2S (±0.009 eV)

CSCC(=O)/C=C(\O)CCl: 0.000
CSCC(=O)/C=C(/O)CCl: 0.329

C3H2ClNO2 (±0.014 eV)

O=[N+]([O-])C1=C[C@@H]1Cl: 5.069
C#CN(Cl)C(=O)O: 2.216
Oc1coc(Cl)n1: 0.206
O=[N+]([O-])C#CCCl: 4.818
Oc1nc(Cl)co1: 0.000

C11H15BO3 (±0.03 eV)

CO[C@@H]1CCCc2ccc(B(O)O)cc21: 0.135
Cc1ccc(C[C@@H](CC=O)B(O)O)cc1: 0.000
O=CC[C@@H](CCc1ccccc1)B(O)O: 0.197